Reaction thermochemistry, computed (gas phase, 298.15 K, from a machine-learned potential, ±0.04 eV)

reaction: type | heat of reaction (eV)
CC(=O)Nc1cc2cccc(C)c2[nH]1 + water, O = acetic acid, CC(=O)O + Cc1cccc2cc(N)[nH]c12: hydrolysis of the C(=O)-N bond | 0.245
CC(=O)Nc1cc2cccc(C=O)c2[nH]1 + nitric acid, O[N+](=O)[O-] = CC(=O)Nc1[nH]c2c(C=O)cccc2c1[N+](=O)[O-] + water, O: nitration of the aromatic ring with nitric acid | -1.608
CC(=O)Nc1cc2cccc(CN)c2[nH]1 + nitric acid, O[N+](=O)[O-] = CC(=O)Nc1[nH]c2c(CN)cccc2c1[N+](=O)[O-] + water, O: nitration of the aromatic ring with nitric acid | -1.683
CC(=O)Nc1cc2cccc(CO)c2[nH]1 + methane, C = CC(=O)Nc1cc2cccc(C)c2[nH]1 + methanol, CO: exchange of groups with methane | 0.198
CC(=O)Nc1cc2cccc(Cl)c2[nH]1 + nitric acid, O[N+](=O)[O-] = CC(=O)Nc1cc2cc([N+](=O)[O-])cc(Cl)c2[nH]1 + water, O: nitration of the aromatic ring with nitric acid | -1.367
CC(=O)Nc1cc2cccc(F)c2[nH]1 + chlorine, ClCl = O=C(CCl)Nc1cc2cccc(F)c2[nH]1 + hydrogen chloride, Cl: chlorination of a saturated carbon | -1.144
CC(=O)Nc1cc2cccc(NC(C)=O)c2[nH]1 + water, O = CC(=O)Nc1cc2cccc(N)c2[nH]1 + acetic acid, CC(=O)O: hydrolysis of the C(=O)-N bond | 0.119
CC(=O)Nc1cc2cccc(O)c2[nH]1 + water, O = acetic acid, CC(=O)O + Nc1cc2cccc(O)c2[nH]1: hydrolysis of the C(=O)-N bond | 0.213